**Computed bonds broken and formed (isolated molecules, 298.15 K, bond dissociation enthalpies in kcal/mol, from a machine-learned potential, ±0.5 kcal/mol)**

COC1(NC(C)=O)CC1 + C (methane) → CNC(C)=O (N-methylacetamide) + COC1CC1 (methoxycyclopropane)
Broken: N-C in COC1(NC(C)=O)CC1 102.8, C-H in C (methane) 104.7
Formed: N-C in CNC(C)=O (N-methylacetamide) 94.3, C-H in COC1CC1 (methoxycyclopropane) 102.9
ΔH = 207.5 - 197.2 = 10.3 kcal/mol